# Bond lengths and angles of CSC/N=C/CO, computed (gas phase, atoms numbered as in the SMILES, hydrogens last)

bond   length (Å)
C1-S2  1.800
S2-C3  1.801
C3-N4  1.448
N4=C5  1.267
C5-C6  1.496
C6-O7  1.400

angle     value (degrees)
C1-S2-C3  99.0
S2-C3-N4  111.9
C3-N4-C5  117.8
N4-C5-C6  119.6
C5-C6-O7  112.1